# Conformers, calculated (gas phase, atoms numbered as in the SMILES, hydrogens last, machine-learned potential, ±0.004 eV)

## COc1ccc2ccc(C(C)=O)cc2n1

conformer,shape,energy above the lowest (eV)
1,C1-O2-C3-C4 180°; C8-C9-C10-C11 180°,0.000
2,C1-O2-C3-C4 -180°; C8-C9-C10-C11 -1°,0.043

## CN(C)c1nc(N)cc(S(C)(=O)=O)n1

conformer,shape,energy above the lowest (eV)
1,C1-N2-C4-N5 -173°; N5-C6-N7-H21 -15°; C8-C9-S10-C11 130°,0.000
2,C1-N2-C4-N5 11°; N5-C6-N7-H21 -163°; C8-C9-S10-C11 133°,0.001
3,C1-N2-C4-N5 -12°; N5-C6-N7-H21 -14°; C8-C9-S10-C11 130°,0.001
4,C1-N2-C4-N5 169°; N5-C6-N7-H21 166°; C8-C9-S10-C11 133°,0.005